Bonds broken and formed, computed (isolated molecules, 298.15 K, bond dissociation enthalpies in kJ/mol, ±2 kJ/mol)

C#Cc1csc(C(C)=O)n1 + hydrogen peroxide, OO → C#Cc1csc(C(=O)O)n1 + methanol, CO; broken C-C in C#Cc1csc(C(C)=O)n1 374.1, O-O in hydrogen peroxide, OO 209.5; formed C-O in C#Cc1csc(C(=O)O)n1 462.9, C-O in methanol, CO 384.1; ΔH 583.6 - 847.0 = -263.4 kJ/mol

CC(=O)NNC(=O)NC1CO1 + hydrogen chloride, Cl → CC(=O)NNCl + O=CNC1CO1; broken N-C in CC(=O)NNC(=O)NC1CO1 315.7, Cl-H in hydrogen chloride, Cl 431.1; formed N-Cl in CC(=O)NNCl 186.5, C-H in O=CNC1CO1 395.0; ΔH 746.8 - 581.5 = 165.3 kJ/mol